Calculated reaction enthalpies from bond strengths (isolated molecules, 298.15 K, bond dissociation enthalpies in kJ/mol, from a machine-learned potential, ±2 kJ/mol)

CCc1cc(F)[nH]n1 + OO (hydrogen peroxide) -> CCO (ethanol) + Oc1cc(F)[nH]n1
Broken: C-C in CCc1cc(F)[nH]n1 452.3, O-O in OO (hydrogen peroxide) 209.5
Formed: C-O in CCO (ethanol) 392.7, C-O in Oc1cc(F)[nH]n1 492.1
ΔH = 661.8 - 884.8 = -223.0 kJ/mol